## Electron affinities of radicals, calculated (isolated molecules, 298.15 K, ±0.5 kcal/mol)

radical	anion	electron affinity (kcal/mol)
CS(=O)(=O)C(Br)C[CH]C(=O)O	CS(=O)(=O)C(Br)C[CH-]C(=O)O	58.6
CS(=O)(=O)[C](Br)CC[N+](=O)[O-]	CS(=O)(=O)[C-](Br)CC[N+](=O)[O-]	63.0
CS(=O)(=O)[C](Br)CCC(=O)O	CS(=O)(=O)[C-](Br)CCC(=O)O	63.0
[CH2]S(=O)(=O)C(Br)CC[N+](=O)[O-]	[CH2-]S(=O)(=O)C(Br)CC[N+](=O)[O-]	69.1
[CH2]S(=O)(=O)C(Br)CCC(=O)O	[CH2-]S(=O)(=O)C(Br)CCC(=O)O	72.4
CS(=O)(=O)C(Br)CCC([O])=O	CS(=O)(=O)C(Br)CCC(=O)[O-]	94.7